## Bonds broken and formed (computed, isolated molecules, 298.15 K, bond dissociation enthalpies in kcal/mol, ±0.6 kcal/mol)

Clc1cc(Cc2ccccc2)[nH]n1 + hydrogen sulfide, S → SCc1ccccc1 + Clc1cc[nH]n1; broken C-C in Clc1cc(Cc2ccccc2)[nH]n1 99.3, S-H in hydrogen sulfide, S 90.9; formed C-S in SCc1ccccc1 62.3, C-H in Clc1cc[nH]n1 119.6; ΔH 190.2 - 181.9 = 8.3 kcal/mol